# Effects of one substituent, computed (isolated molecules, 298.15 K, ±3 kJ/mol)

## Addition of hydrogen cyanide to the carbonyl group with C#N

substituent: molecule, product, reaction enthalpy (kJ/mol)
methoxymethyl: COCC(C=O)Cc1ccccc1, COCC(Cc1ccccc1)C(O)C#N, -67
vinyl: C=CC(C=O)Cc1ccccc1, C=CC(Cc1ccccc1)C(O)C#N, -64
2-thienyl: O=CC(Cc1ccccc1)c1cccs1, N#CC(O)C(Cc1ccccc1)c1cccs1, -62
4-fluorophenyl: O=CC(Cc1ccccc1)c1ccc(F)cc1, N#CC(O)C(Cc1ccccc1)c1ccc(F)cc1, -61
H: O=CCCc1ccccc1, N#CC(O)CCc1ccccc1, -60
cyanomethyl: N#CCC(C=O)Cc1ccccc1, N#CCC(Cc1ccccc1)C(O)C#N, -60
tert-butyl: CC(C)(C)C(C=O)Cc1ccccc1, CC(C)(C)C(Cc1ccccc1)C(O)C#N, -56

## Bond dissociation enthalpy

substituent: molecule, product, bond dissociation enthalpy (kJ/mol)
carbamoyl: C#Cc1cc2ccc(C(N)=O)cc2o1, C#Cc1cc2c[c]c(C(N)=O)cc2o1 + [H], 466
dimethylamino: C#Cc1cc2ccc(N(C)C)cc2o1, C#Cc1cc2c[c]c(N(C)C)cc2o1 + [H], 467
tert-butyl: C#Cc1cc2ccc(C(C)(C)C)cc2o1, C#Cc1cc2c[c]c(C(C)(C)C)cc2o1 + [H], 468
acetyl: C#Cc1cc2ccc(C(C)=O)cc2o1, C#Cc1cc2c[c]c(C(C)=O)cc2o1 + [H], 471
isopropyl: C#Cc1cc2ccc(C(C)C)cc2o1, C#Cc1cc2c[c]c(C(C)C)cc2o1 + [H], 471
cyclopropyl: C#Cc1cc2ccc(C3CC3)cc2o1, C#Cc1cc2c[c]c(C3CC3)cc2o1 + [H], 471
vinyl: C#Cc1cc2ccc(C=C)cc2o1, C#Cc1cc2c[c]c(C=C)cc2o1 + [H], 472
methyl: C#Cc1cc2ccc(C)cc2o1, C#Cc1cc2c[c]c(C)cc2o1 + [H], 473
phenyl: C#Cc1cc2ccc(-c3ccccc3)cc2o1, C#Cc1cc2c[c]c(-c3ccccc3)cc2o1 + [H], 473
ethyl: C#Cc1cc2ccc(CC)cc2o1, C#Cc1cc2c[c]c(CC)cc2o1 + [H], 473
aminomethyl: C#Cc1cc2ccc(CN)cc2o1, C#Cc1cc2c[c]c(CN)cc2o1 + [H], 473
methylthio: C#Cc1cc2ccc(SC)cc2o1, C#Cc1cc2c[c]c(SC)cc2o1 + [H], 474
H: C#Cc1cc2ccccc2o1, C#Cc1cc2c[c]ccc2o1 + [H], 474
mercapto: C#Cc1cc2ccc(S)cc2o1, C#Cc1cc2c[c]c(S)cc2o1 + [H], 475
benzyl: C#Cc1cc2ccc(Cc3ccccc3)cc2o1, C#Cc1cc2c[c]c(Cc3ccccc3)cc2o1 + [H], 475
acetamido: C#Cc1cc2ccc(NC(C)=O)cc2o1, C#Cc1cc2c[c]c(NC(C)=O)cc2o1 + [H], 475
hydroxymethyl: C#Cc1cc2ccc(CO)cc2o1, C#Cc1cc2c[c]c(CO)cc2o1 + [H], 476
methoxy: C#Cc1cc2ccc(OC)cc2o1, C#Cc1cc2c[c]c(OC)cc2o1 + [H], 476
amino: C#Cc1cc2ccc(N)cc2o1, C#Cc1cc2c[c]c(N)cc2o1 + [H], 476
hydroxy: C#Cc1cc2ccc(O)cc2o1, C#Cc1cc2c[c]c(O)cc2o1 + [H], 476
formyl: C#Cc1cc2ccc(C=O)cc2o1, C#Cc1cc2c[c]c(C=O)cc2o1 + [H], 477
methoxycarbonyl: C#Cc1cc2ccc(C(=O)OC)cc2o1, C#Cc1cc2c[c]c(C(=O)OC)cc2o1 + [H], 478
acetoxy: C#Cc1cc2ccc(OC(C)=O)cc2o1, C#Cc1cc2c[c]c(OC(C)=O)cc2o1 + [H], 479
carboxy: C#Cc1cc2ccc(C(=O)O)cc2o1, C#Cc1cc2c[c]c(C(=O)O)cc2o1 + [H], 479
ethynyl: C#Cc1ccc2cc(C#C)oc2c1, C#Cc1[c]cc2cc(C#C)oc2c1 + [H], 479
bromo: C#Cc1cc2ccc(Br)cc2o1, C#Cc1cc2c[c]c(Br)cc2o1 + [H], 479
trifluoromethyl: C#Cc1cc2ccc(C(F)(F)F)cc2o1, C#Cc1cc2c[c]c(C(F)(F)F)cc2o1 + [H], 480
methylsulfonyl: C#Cc1cc2ccc(S(C)(=O)=O)cc2o1, C#Cc1cc2c[c]c(S(C)(=O)=O)cc2o1 + [H], 481
chloro: C#Cc1cc2ccc(Cl)cc2o1, C#Cc1cc2c[c]c(Cl)cc2o1 + [H], 481
cyano: C#Cc1cc2ccc(C#N)cc2o1, C#Cc1cc2c[c]c(C#N)cc2o1 + [H], 482
fluoro: C#Cc1cc2ccc(F)cc2o1, C#Cc1cc2c[c]c(F)cc2o1 + [H], 484
nitro: C#Cc1cc2ccc([N+](=O)[O-])cc2o1, C#Cc1cc2c[c]c([N+](=O)[O-])cc2o1 + [H], 485

## Proton affinity

substituent: molecule, product, proton affinity (kJ/mol)
4-nitrophenyl: O=C(O)C(CC1CC1)c1ccc([N+](=O)[O-])cc1, O=[N+]([O-])c1ccc(C(CC2CC2)C(O)=[OH+])cc1, 808
methyl: CC(CC1CC1)C(=O)O, CC(CC1CC1)C(O)=[OH+], 823
ethynyl: C#CC(CC1CC1)C(=O)O, C#CC(CC1CC1)C(O)=[OH+], 829
H: O=C(O)CCC1CC1, OC(=[OH+])CCC1CC1, 838
hydroxymethyl: O=C(O)C(CO)CC1CC1, OCC(CC1CC1)C(O)=[OH+], 862
4-methylphenyl: Cc1ccc(C(CC2CC2)C(=O)O)cc1, Cc1ccc(C(CC2CC2)C(O)=[OH+])cc1, 862